Reaction enthalpies from bond strengths (computed, gas phase, 298.15 K, bond dissociation enthalpies in kJ/mol, ±2 kJ/mol)

CCCC(CN)SC + hydrogen bromide (Br) → bromomethane (CBr) + CCCC(S)CN: ΔH 11.9 kJ/mol
  broken: C-S in CCCC(CN)SC 307.5, Br-H in hydrogen bromide (Br) 364.7
  formed: C-Br in bromomethane (CBr) 293.5, S-H in CCCC(S)CN 366.8